**Enthalpies of homolysis (calculated, isolated molecules, 298.15 K, some bonds left out, machine-learned potential, ±0.02 eV)**

CC(=O)NC(C)(C)CBr

{"bond": "C-Br", "radicals_formed": "[CH2]C(C)(C)NC(C)=O + [Br] (bromine atom)", "enthalpy_of_homolysis_ev": 3.198}
{"bond": "C-C", "radicals_formed": "C[C](CBr)NC(C)=O + [CH3] (methyl radical)", "enthalpy_of_homolysis_ev": 3.499}
{"bond": "C-C", "radicals_formed": "C[C](C)NC(C)=O + [CH2]Br", "enthalpy_of_homolysis_ev": 3.722}
{"bond": "C-C", "radicals_formed": "[CH3] (methyl radical) + CC(C)(CBr)N[C]=O", "enthalpy_of_homolysis_ev": 3.833}
{"bond": "C-N", "radicals_formed": "CC([NH])=O + C[C](C)CBr", "enthalpy_of_homolysis_ev": 3.917}
{"bond": "C-N", "radicals_formed": "C[C]=O (acetyl radical) + CC(C)([NH])CBr", "enthalpy_of_homolysis_ev": 4.189}
{"bond": "C-H", "radicals_formed": "[CH2]C(=O)NC(C)(C)CBr + [H] (hydrogen atom)", "enthalpy_of_homolysis_ev": 4.276}
{"bond": "C-H", "radicals_formed": "CC(=O)NC(C)(C)[CH]Br + [H] (hydrogen atom)", "enthalpy_of_homolysis_ev": 4.344}
{"bond": "C-H", "radicals_formed": "[CH2]C(C)(CBr)NC(C)=O + [H] (hydrogen atom)", "enthalpy_of_homolysis_ev": 4.460}

CC(=O)NC(C)(C)CC(=O)O

{"bond": "C-C", "radicals_formed": "C[C](C)NC(C)=O + [CH2]C(=O)O", "enthalpy_of_homolysis_ev": 3.546}
{"bond": "C-C", "radicals_formed": "C[C](CC(=O)O)NC(C)=O + [CH3] (methyl radical)", "enthalpy_of_homolysis_ev": 3.602}
{"bond": "C-C", "radicals_formed": "[CH3] (methyl radical) + CC(C)(CC(=O)O)N[C]=O", "enthalpy_of_homolysis_ev": 3.815}
{"bond": "C-N", "radicals_formed": "CC([NH])=O + C[C](C)CC(=O)O", "enthalpy_of_homolysis_ev": 4.112}
{"bond": "C-C", "radicals_formed": "[CH2]C(C)(C)NC(C)=O + O=[C]O", "enthalpy_of_homolysis_ev": 4.131}
{"bond": "C-H", "radicals_formed": "CC(=O)NC(C)(C)[CH]C(=O)O + [H] (hydrogen atom)", "enthalpy_of_homolysis_ev": 4.149}
{"bond": "C-N", "radicals_formed": "C[C]=O (acetyl radical) + CC(C)([NH])CC(=O)O", "enthalpy_of_homolysis_ev": 4.176}
{"bond": "C-H", "radicals_formed": "[CH2]C(=O)NC(C)(C)CC(=O)O + [H] (hydrogen atom)", "enthalpy_of_homolysis_ev": 4.277}
{"bond": "C-H", "radicals_formed": "[CH2]C(C)(CC(=O)O)NC(C)=O + [H] (hydrogen atom)", "enthalpy_of_homolysis_ev": 4.484}
{"bond": "N-H", "radicals_formed": "CC(=O)[N]C(C)(C)CC(=O)O + [H] (hydrogen atom)", "enthalpy_of_homolysis_ev": 4.649}
{"bond": "C-O", "radicals_formed": "CC(=O)NC(C)(C)C[C]=O + [OH] (hydroxyl radical)", "enthalpy_of_homolysis_ev": 4.736}
{"bond": "O-H", "radicals_formed": "CC(=O)NC(C)(C)CC([O])=O + [H] (hydrogen atom)", "enthalpy_of_homolysis_ev": 4.745}

CC(=O)NC(C)(C)CC(F)(F)F

{"bond": "C-C", "radicals_formed": "C[C](CC(F)(F)F)NC(C)=O + [CH3] (methyl radical)", "enthalpy_of_homolysis_ev": 3.602}
{"bond": "C-C", "radicals_formed": "C[C](C)NC(C)=O + [CH2]C(F)(F)F", "enthalpy_of_homolysis_ev": 3.741}
{"bond": "C-C", "radicals_formed": "[CH3] (methyl radical) + CC(C)(CC(F)(F)F)N[C]=O", "enthalpy_of_homolysis_ev": 3.825}
{"bond": "C-N", "radicals_formed": "CC([NH])=O + C[C](C)CC(F)(F)F", "enthalpy_of_homolysis_ev": 4.008}
{"bond": "C-N", "radicals_formed": "C[C]=O (acetyl radical) + CC(C)([NH])CC(F)(F)F", "enthalpy_of_homolysis_ev": 4.181}
{"bond": "C-H", "radicals_formed": "[CH2]C(=O)NC(C)(C)CC(F)(F)F + [H] (hydrogen atom)", "enthalpy_of_homolysis_ev": 4.324}
{"bond": "C-C", "radicals_formed": "[CH2]C(C)(C)NC(C)=O + F[C](F)F", "enthalpy_of_homolysis_ev": 4.396}
{"bond": "C-H", "radicals_formed": "CC(=O)NC(C)(C)[CH]C(F)(F)F + [H] (hydrogen atom)", "enthalpy_of_homolysis_ev": 4.449}
{"bond": "C-H", "radicals_formed": "[CH2]C(C)(CC(F)(F)F)NC(C)=O + [H] (hydrogen atom)", "enthalpy_of_homolysis_ev": 4.480}
{"bond": "N-H", "radicals_formed": "CC(=O)[N]C(C)(C)CC(F)(F)F + [H] (hydrogen atom)", "enthalpy_of_homolysis_ev": 4.675}
{"bond": "C-F", "radicals_formed": "CC(=O)NC(C)(C)C[C](F)F + [F] (fluorine atom)", "enthalpy_of_homolysis_ev": 5.489}

CC(=O)NC(C)(C)CCc1ccccc1

{"bond": "C-C", "radicals_formed": "[CH2]C(C)(C)NC(C)=O + [CH2]c1ccccc1 (benzyl radical)", "enthalpy_of_homolysis_ev": 3.459}
{"bond": "C-C", "radicals_formed": "C[C](CCc1ccccc1)NC(C)=O + [CH3] (methyl radical)", "enthalpy_of_homolysis_ev": 3.629}
{"bond": "C-C", "radicals_formed": "C[C](C)NC(C)=O + [CH2]Cc1ccccc1", "enthalpy_of_homolysis_ev": 3.715}
{"bond": "C-C", "radicals_formed": "[CH3] (methyl radical) + CC(C)(CCc1ccccc1)N[C]=O", "enthalpy_of_homolysis_ev": 3.810}
{"bond": "C-H", "radicals_formed": "CC(=O)NC(C)(C)C[CH]c1ccccc1 + [H] (hydrogen atom)", "enthalpy_of_homolysis_ev": 3.842}
{"bond": "C-N", "radicals_formed": "CC([NH])=O + C[C](C)CCc1ccccc1", "enthalpy_of_homolysis_ev": 4.106}
{"bond": "C-N", "radicals_formed": "C[C]=O (acetyl radical) + CC(C)([NH])CCc1ccccc1", "enthalpy_of_homolysis_ev": 4.188}
{"bond": "C-H", "radicals_formed": "[CH2]C(=O)NC(C)(C)CCc1ccccc1 + [H] (hydrogen atom)", "enthalpy_of_homolysis_ev": 4.296}
{"bond": "C-H", "radicals_formed": "CC(=O)NC(C)(C)[CH]Cc1ccccc1 + [H] (hydrogen atom)", "enthalpy_of_homolysis_ev": 4.330}
{"bond": "C-H", "radicals_formed": "[CH2]C(C)(CCc1ccccc1)NC(C)=O + [H] (hydrogen atom)", "enthalpy_of_homolysis_ev": 4.446}
{"bond": "C-C", "radicals_formed": "[CH2]CC(C)(C)NC(C)=O + [c]1ccccc1 (phenyl radical)", "enthalpy_of_homolysis_ev": 4.480}
{"bond": "N-H", "radicals_formed": "CC(=O)[N]C(C)(C)CCc1ccccc1 + [H] (hydrogen atom)", "enthalpy_of_homolysis_ev": 4.678}
{"bond": "C-H", "radicals_formed": "CC(=O)NC(C)(C)CCc1[c]cccc1 + [H] (hydrogen atom)", "enthalpy_of_homolysis_ev": 4.862}
{"bond": "C-H", "radicals_formed": "CC(=O)NC(C)(C)CCc1c[c]ccc1 + [H] (hydrogen atom)", "enthalpy_of_homolysis_ev": 4.873}
{"bond": "C-H", "radicals_formed": "CC(=O)NC(C)(C)CCc1cc[c]cc1 + [H] (hydrogen atom)", "enthalpy_of_homolysis_ev": 4.896}